# Calculated conformers (isolated molecules, atoms numbered as in the SMILES, hydrogens last, from a machine-learned potential, ±0.1 kcal/mol)

## O=C(Cl)c1nnns1

| conformer | shape | ΔE (kcal/mol) |
| --- | --- | --- |
| 1 | O1-C2-C4-N5 -180° | 0.00 |
| 2 | O1-C2-C4-N5 1° | 1.13 |

## CC(=O)Nc1cccc(CN)c1C=O

| conformer | shape | ΔE (kcal/mol) |
| --- | --- | --- |
| 1 | C1-C2-N4-C5 -178°; C2-N4-C5-C6 -1°; C8-C9-C10-N11 112°; C9-C10-N11-H24 -174°; C9-C12-C13-O14 -180°; hydrogen bond N4-H···O14 1.79 Å | 0.00 |
| 2 | C1-C2-N4-C5 -178°; C2-N4-C5-C6 -1°; C8-C9-C10-N11 102°; C9-C10-N11-H24 -56°; C9-C12-C13-O14 179°; hydrogen bond N4-H···O14 1.80 Å | 1.27 |
| 3 | C1-C2-N4-C5 -176°; C2-N4-C5-C6 0°; C8-C9-C10-N11 6°; C9-C10-N11-H24 -172°; C9-C12-C13-O14 178°; hydrogen bond N4-H···O14 1.80 Å | 1.88 |
| 4 | C1-C2-N4-C5 178°; C2-N4-C5-C6 1°; C8-C9-C10-N11 1°; C9-C10-N11-H24 60°; C9-C12-C13-O14 179°; hydrogen bond N4-H···O14 1.79 Å | 1.89 |
| 5 | C1-C2-N4-C5 -177°; C2-N4-C5-C6 -1°; C8-C9-C10-N11 96°; C9-C10-N11-H24 177°; C9-C12-C13-O14 180°; hydrogen bond N4-H···O14 1.80 Å | 2.11 |

## CC(=O)NC/N=C\CC(N)=O

| conformer | shape | ΔE (kcal/mol) |
| --- | --- | --- |
| 1 | C1-C2-N4-C5 171°; C2-N4-C5-N6 -85°; N4-C5-N6-C7 115°; N6-C7-C8-C9 -131°; C7-C8-C9-N10 95°; hydrogen bond N10-H···O3 1.95 Å | 0.00 |
| 2 | C1-C2-N4-C5 177°; C2-N4-C5-N6 121°; N4-C5-N6-C7 -84°; N6-C7-C8-C9 -84°; C7-C8-C9-N10 119°; hydrogen bond N10-H···O3 2.03 Å | 2.83 |
| 3 | C1-C2-N4-C5 176°; C2-N4-C5-N6 -171°; N4-C5-N6-C7 -177°; N6-C7-C8-C9 -171°; C7-C8-C9-N10 157° | 5.72 |